**Proton affinities (calculated, isolated molecules, 298.15 K, ±0.4 kcal/mol)**

**C=CC1CCCC1=O**

| ion formed | atom | proton affinity (kcal/mol) |
| --- | --- | --- |
| C=CC1CCCC1=[OH+] | O | 202.0 |

**FC(F)CSC[SiH3]**

| ion formed | atom | proton affinity (kcal/mol) |
| --- | --- | --- |
| FC(F)C[SH+]C[SiH3] | S | 195.6 |

**C=C(C)c1cnc[nH]1**

| ion formed | atom | proton affinity (kcal/mol) |
| --- | --- | --- |
| C=C(C)c1c[nH+]c[nH]1 | N | 228.8 |

**C=C(C)CC=C=O**

| ion formed | atom | proton affinity (kcal/mol) |
| --- | --- | --- |
| C=C(C)CC=C=[OH+] | O | 166.9 |

**N#CCC[N+](=O)[O-]**

| ion formed | atom | proton affinity (kcal/mol) |
| --- | --- | --- |
| [NH+]#CCC[N+](=O)[O-] | N | 184.6 |

**O=CCC(=O)C(F)F**

| ion formed | atom | proton affinity (kcal/mol) |
| --- | --- | --- |
| O=C(CC=[OH+])C(F)F | O | 188.6 |